Vibrations, calculated (isolated molecules, harmonic)

O=CCCC(=O)c1ccc([N+](=O)[O-])cc1, C10H9NO4

Vibrational wavenumbers, cm⁻¹: 23, 34, 55, 76, 90, 113, 144, 232, 244, 261, 293, 329, 415, 431, 444, 510, 539, 557, 632, 638, 686, 705, 730, 766, 807, 853, 868, 877, 892, 967, 992, 1004, 1012, 1032, 1034, 1098, 1120, 1132, 1195, 1214, 1233, 1273, 1323, 1346, 1378, 1386, 1403, 1417, 1438, 1446, 1458, 1530, 1588, 1648, 1654, 1750, 1783, 2949, 3043, 3052, 3095, 3105, 3211, 3215, 3237, 3238
Zero-point energy: 4.850 eV
Entropy at 298.15 K (vibrations below 60 cm^-1 counted as 60): 491.2 J/(mol K)
Rotational constants (GHz): 1.899, 0.244, 0.233

O=CCCC(=O)c1ccco1, C8H8O3

Vibrational wavenumbers, cm⁻¹: 26, 56, 93, 116, 155, 180, 254, 311, 365, 491, 519, 608, 638, 652, 703, 768, 794, 851, 885, 898, 903, 916, 964, 1017, 1032, 1038, 1097, 1114, 1188, 1213, 1246, 1262, 1293, 1377, 1404, 1418, 1424, 1444, 1455, 1517, 1621, 1740, 1783, 2940, 3043, 3059, 3094, 3113, 3265, 3278, 3292
Zero-point energy: 3.962 eV
Entropy at 298.15 K (vibrations below 60 cm^-1 counted as 60): 421.2 J/(mol K)
Rotational constants (GHz): 2.709, 0.617, 0.590